# Enthalpies of homolysis of NC(=O)c1csc(-c2ccccc2)n1 (computed, isolated molecules, 298.15 K, from a machine-learned potential, ±0.6 kcal/mol)

bond: radicals formed; enthalpy of homolysis (kcal/mol)
- C-N: amino radical, [NH2] + O=[C]c1csc(-c2ccccc2)n1; 103.4
- C-C: N[C]=O + [c]1csc(-c2ccccc2)n1; 106.0
- C-C: NC(=O)c1cs[c]n1 + phenyl radical, [c]1ccccc1; 120.0
- N-H: [NH]C(=O)c1csc(-c2ccccc2)n1 + hydrogen atom, [H]; 115.9
- C-H: NC(=O)c1[c]sc(-c2ccccc2)n1 + hydrogen atom, [H]; 120.5
- C-H: NC(=O)c1csc(-c2[c]cccc2)n1 + hydrogen atom, [H]; 112.5
- C-H: NC(=O)c1csc(-c2c[c]ccc2)n1 + hydrogen atom, [H]; 112.9
- C-H: NC(=O)c1csc(-c2cc[c]cc2)n1 + hydrogen atom, [H]; 113.1